Conformers, calculated (isolated molecules, atoms numbered as in the SMILES, hydrogens last, ±0.4 kJ/mol):

Cc1c(N)cc2c(C=O)c[nH]c2c1C#C[C@]1(C(C)C)CC[C@@H]1NO

| conformer | shape | energy above the lowest (kJ/mol) |
| --- | --- | --- |
| 1 | C2-C3-N4-H28 165°; C6-C7-C8-O9 0°; C15-C16-C17-C18 -64°; C21-C22-N23-O24 -36°; C22-N23-O24-H47 -99° | 0.0 |
| 2 | C2-C3-N4-H28 -162°; C6-C7-C8-O9 -180°; C15-C16-C17-C18 -66°; C21-C22-N23-O24 -175°; C22-N23-O24-H47 -126° | 12.9 |
| 3 | C2-C3-N4-H28 -37°; C6-C7-C8-O9 0°; C15-C16-C17-C18 -63°; C21-C22-N23-O24 -169°; C22-N23-O24-H47 61° | 14.2 |
| 4 | C2-C3-N4-H28 -165°; C6-C7-C8-O9 0°; C15-C16-C17-C18 47°; C21-C22-N23-O24 -174°; C22-N23-O24-H47 -126° | 14.3 |
| 5 | C2-C3-N4-H28 -163°; C6-C7-C8-O9 -1°; C15-C16-C17-C18 -64°; C21-C22-N23-O24 84°; C22-N23-O24-H47 -126° | 16.8 |

Cc1c(N)ccc(CN)c1C(=O)Nc1ccccc1

| conformer | shape | energy above the lowest (kJ/mol) |
| --- | --- | --- |
| 1 | C2-C3-N4-H23 161°; C6-C7-C8-N9 -97°; C7-C8-N9-H29 58°; C7-C10-C11-O12 126°; C10-C11-N13-C14 176°; hydrogen bond N13-H···N9 2.00 Å | 0.0 |
| 2 | C2-C3-N4-H23 -31°; C6-C7-C8-N9 -96°; C7-C8-N9-H29 -61°; C7-C10-C11-O12 -72°; C10-C11-N13-C14 179°; hydrogen bond N9-H···O12 2.30 Å | 12.9 |
| 3 | C2-C3-N4-H23 -31°; C6-C7-C8-N9 -90°; C7-C8-N9-H29 -65°; C7-C10-C11-O12 -69°; C10-C11-N13-C14 177° | 15.4 |
| 4 | C2-C3-N4-H23 31°; C6-C7-C8-N9 27°; C7-C8-N9-H29 67°; C7-C10-C11-O12 103°; C10-C11-N13-C14 180° | 19.9 |